Torsional profiles, computed (gas phase, the rest relaxed at each angle, atoms numbered as in the SMILES, hydrogens last, machine-learned potential, ±0.004 eV)

O=C1C[C@@H]1S:

C3-C4-S5-H9 angle (degrees)  energy (eV)
-150                         0.016
-120                         0.000
-90                          0.027
-60                          0.064
-30                          0.101
0                            0.130
30                           0.092
60                           0.028
90                           0.029
120                          0.109
150                          0.155
180                          0.088

Cc1ccc(/C=C/P)cc1:

C4-C5-C6-C7 angle (degrees)  energy (eV)
-150                         0.011
-120                         0.093
-90                          0.169
-60                          0.095
-30                          0.011
0                            0.001
30                           0.011
60                           0.095
90                           0.169
120                          0.093
150                          0.011
180                          0.000

CC(=O)O[C@@H]1COCO1:

C2-O4-C5-C6 angle (degrees)  energy (eV)
-150                         0.022
-120                         0.042
-90                          0.004
-60                          0.047
-30                          0.225
0                            0.293
30                           0.169
60                           0.071
90                           0.217
120                          0.319
150                          0.198
180                          0.024

ClC[C@@H](Cl)c1ccc(Cl)cc1:

C2-C3-C5-C6 angle (degrees)  energy (eV)
-150                         0.143
-120                         0.143
-90                          0.031
-60                          0.000
-30                          0.030
0                            0.064
30                           0.137
60                           0.146
90                           0.024
120                          0.001
150                          0.029
180                          0.065